Reaction enthalpies from bond strengths, calculated (isolated molecules, 298.15 K, bond dissociation enthalpies in kcal/mol, ±0.5 kcal/mol)

C#Cc1nc(C#N)cs1 + hydrogen chloride, Cl -> N#Cc1csc(Cl)n1 + acetylene, C#C
Broken: C-C in C#Cc1nc(C#N)cs1 137.2, Cl-H in hydrogen chloride, Cl 103.0
Formed: C-Cl in N#Cc1csc(Cl)n1 93.2, C-H in acetylene, C#C 133.2
ΔH = 240.2 - 226.4 = 13.8 kcal/mol